**Conformers (calculated, isolated molecules, atoms numbered as in the SMILES, hydrogens last, ±0.4 kJ/mol)**

**CS[C@H]1CCN(F)C(=O)C1**

conformer	shape	energy above the lowest (kJ/mol)
1	C1-S2-C3-C4 -179°	0.0
2	C1-S2-C3-C4 172°	0.2
3	C1-S2-C3-C4 -63°	2.8
4	C1-S2-C3-C4 -94°	6.8
5	C1-S2-C3-C4 -70°	17.4

**C#Cc1cc(F)cc(Cc2[nH]nnc2C=C)c1O**

conformer	shape	energy above the lowest (kJ/mol)
1	C7-C8-C9-C10 102°; C8-C9-C10-N11 66°; N13-C14-C15-C16 0°; C8-C17-O18-H28 -176°	0.0
2	C7-C8-C9-C10 -101°; C8-C9-C10-N11 -68°; N13-C14-C15-C16 1°; C8-C17-O18-H28 176°	0.0
3	C7-C8-C9-C10 -105°; C8-C9-C10-N11 -74°; N13-C14-C15-C16 154°; C8-C17-O18-H28 177°	3.6
4	C7-C8-C9-C10 -102°; C8-C9-C10-N11 -56°; N13-C14-C15-C16 -152°; C8-C17-O18-H28 176°	4.2

**CC(C)c1ccc(O)nc1**

conformer	shape	energy above the lowest (kJ/mol)
1	C1-C2-C4-C5 -62°; C6-C7-O8-H20 -180°	0.0
2	C1-C2-C4-C5 -62°; C6-C7-O8-H20 0°	20.9

**COC(=O)COC(=O)/C=C/[Si](C)(C)C**

conformer	shape	energy above the lowest (kJ/mol)
1	C1-O2-C3-O4 -1°; O2-C3-C5-O6 -174°; C3-C5-O6-C7 73°; C5-O6-C7-O8 4°; O6-C7-C9-C10 180°	0.0
2	C1-O2-C3-O4 0°; O2-C3-C5-O6 175°; C3-C5-O6-C7 -73°; C5-O6-C7-O8 -5°; O6-C7-C9-C10 -5°	2.3
3	C1-O2-C3-O4 -3°; O2-C3-C5-O6 -14°; C3-C5-O6-C7 -69°; C5-O6-C7-O8 -1°; O6-C7-C9-C10 -3°	4.6

**COC(=O)COC(=O)/C=C\[Si](C)(C)C**

conformer	shape	energy above the lowest (kJ/mol)
1	C1-O2-C3-O4 1°; O2-C3-C5-O6 174°; C3-C5-O6-C7 -72°; C5-O6-C7-O8 -4°; O6-C7-C9-C10 -177°	0.0
2	C1-O2-C3-O4 1°; O2-C3-C5-O6 175°; C3-C5-O6-C7 -71°; C5-O6-C7-O8 -5°; O6-C7-C9-C10 -173°	0.0
3	C1-O2-C3-O4 0°; O2-C3-C5-O6 177°; C3-C5-O6-C7 -74°; C5-O6-C7-O8 -4°; O6-C7-C9-C10 -180°	0.1
4	C1-O2-C3-O4 -3°; O2-C3-C5-O6 -12°; C3-C5-O6-C7 -69°; C5-O6-C7-O8 -2°; O6-C7-C9-C10 -170°	1.8
5	C1-O2-C3-O4 -4°; O2-C3-C5-O6 -13°; C3-C5-O6-C7 -68°; C5-O6-C7-O8 -1°; O6-C7-C9-C10 -172°	1.8

**CC(C)(C)COC(=N)CCC#N**

conformer	shape	energy above the lowest (kJ/mol)
1	C1-C2-C5-O6 62°; C2-C5-O6-C7 180°; C5-O6-C7-N8 0°; O6-C7-C9-C10 56°; C7-C9-C10-C11 179°	0.0
2	C1-C2-C5-O6 60°; C2-C5-O6-C7 -175°; C5-O6-C7-N8 -3°; O6-C7-C9-C10 -47°; C7-C9-C10-C11 -59°	0.1
3	C1-C2-C5-O6 180°; C2-C5-O6-C7 178°; C5-O6-C7-N8 2°; O6-C7-C9-C10 47°; C7-C9-C10-C11 60°	0.2
4	C1-C2-C5-O6 60°; C2-C5-O6-C7 -179°; C5-O6-C7-N8 -1°; O6-C7-C9-C10 179°; C7-C9-C10-C11 180°	0.8